## Conformers of CC(C)(C)c1cnnc2c(NO)c(C(N)=O)c(S)cc12, calculated (isolated molecules, atoms numbered as in the SMILES, hydrogens last, machine-learned potential, ±0.1 kcal/mol)

conformer	shape	ΔE (kcal/mol)
1	C1-C2-C5-C6 2°; C9-C10-N11-O12 129°; C10-N11-O12-H32 -58°; C10-C13-C14-N15 -48°; C13-C14-N15-H33 170°; hydrogen bond N11-H···N8 2.09 Å	0.00
2	C1-C2-C5-C6 -120°; C9-C10-N11-O12 9°; C10-N11-O12-H32 -5°; C10-C13-C14-N15 155°; C13-C14-N15-H33 -171°; hydrogen bond N11-H···O16 1.72 Å; hydrogen bond O12-H···N8 1.64 Å	0.41
3	C1-C2-C5-C6 1°; C9-C10-N11-O12 -7°; C10-N11-O12-H32 3°; C10-C13-C14-N15 -155°; C13-C14-N15-H33 175°; hydrogen bond N11-H···O16 1.74 Å; hydrogen bond O12-H···N8 1.64 Å	0.45
4	C1-C2-C5-C6 1°; C9-C10-N11-O12 83°; C10-N11-O12-H32 -64°; C10-C13-C14-N15 53°; C13-C14-N15-H33 -19°; hydrogen bond N15-H···O12 2.06 Å	0.48